Enthalpies of homolysis (computed, gas phase, 298.15 K, machine-learned potential, ±1.8 kJ/mol)

CC1=CC1C=O

bond: radicals formed; enthalpy of homolysis (kJ/mol)
C-C: CC1=C[CH]1 + formyl radical, [CH]=O; 366
C-H: [CH2]C1=CC1C=O + hydrogen atom, [H]; 369
C-H: CC1=CC1[C]=O + hydrogen atom, [H]; 375
C-H: CC1=C[C]1C=O + hydrogen atom, [H]; 381
C-C: methyl radical, [CH3] + O=CC1[C]=C1; 435
C-H: CC1=[C]C1C=O + hydrogen atom, [H]; 456

O=C(O)CN=CCCO

C-N: [CH2]C(=O)O + [N]=CCCO; 296
C-C: [CH2]C=NCC(=O)O + [CH2]O; 324
C-C: O=[C]O + [CH2]N=CCCO; 333
C-H: O=C(O)[CH]N=CCCO + hydrogen atom, [H]; 356
C-H: O=C(O)CN=C[CH]CO + hydrogen atom, [H]; 379
C-C: [CH]=NCC(=O)O + [CH2]CO; 396
C-O: [CH2]CC=NCC(=O)O + hydroxyl radical, [OH]; 403
C-H: O=C(O)CN=CC[CH]O + hydrogen atom, [H]; 407
C-H: O=C(O)CN=[C]CCO + hydrogen atom, [H]; 407
O-H: [O]CCC=NCC(=O)O + hydrogen atom, [H]; 453
C-O: O=[C]CN=CCCO + hydroxyl radical, [OH]; 457
O-H: [O]C(=O)CN=CCCO + hydrogen atom, [H]; 462

CP(C)CCCl

C-P: C[P]C + [CH2]CCl; 302
C-P: methyl radical, [CH3] + C[P]CCCl; 311
C-C: [CH2]P(C)C + [CH2]Cl; 348
C-Cl: [CH2]CP(C)C + chlorine atom, [Cl]; 348
C-H: CP(C)[CH]CCl + hydrogen atom, [H]; 396
C-H: CP(C)C[CH]Cl + hydrogen atom, [H]; 402
C-H: [CH2]P(C)CCCl + hydrogen atom, [H]; 409

Cc1nc(C2CC2)cs1

C-H: [CH2]c1nc(C2CC2)cs1 + hydrogen atom, [H]; 362
C-H: Cc1nc([C]2CC2)cs1 + hydrogen atom, [H]; 412
C-C: methyl radical, [CH3] + [c]1nc(C2CC2)cs1; 428
C-H: Cc1nc(C2[CH]C2)cs1 + hydrogen atom, [H]; 454
C-C: Cc1n[c]cs1 + [CH]1CC1; 481
C-H: Cc1nc(C2CC2)[c]s1 + hydrogen atom, [H]; 494

CS(=O)CN=C=N

C-S: C[S]=O + [CH2]N=C=N; 201
C-S: methyl radical, [CH3] + N=C=NC[S]=O; 237
C-N: [CH2]S(C)=O + [N]=C=N; 315
N-H: CS(=O)CN=C=[N] + hydrogen atom, [H]; 382
C-H: CS(=O)[CH]N=C=N + hydrogen atom, [H]; 386
C-H: [CH2]S(=O)CN=C=N + hydrogen atom, [H]; 428